Deprotonation enthalpies (calculated, gas phase, 298.15 K, machine-learned potential, ±0.02 eV)

CN(C)CNS(=O)(=O)CC=O:

| ion formed | atom | deprotonation enthalpy (eV) |
| --- | --- | --- |
| CN(C)CNS(=O)(=O)[CH-]C=O | C | 14.500 |
| CN(C)C[N-]S(=O)(=O)CC=O | N | 14.526 |

CN(C)CNS(=O)(=O)CCN:

| ion formed | atom | deprotonation enthalpy (eV) |
| --- | --- | --- |
| CN(C)C[N-]S(=O)(=O)CCN | N | 14.799 |

CN(C)CNS(=O)(=O)CCl:

| ion formed | atom | deprotonation enthalpy (eV) |
| --- | --- | --- |
| CN(C)C[N-]S(=O)(=O)CCl | N | 14.700 |
| CN(C)CNS(=O)(=O)[CH-]Cl | C | 15.538 |